# Reaction enthalpies from bond strengths (calculated, isolated molecules, 298.15 K, bond dissociation enthalpies in kJ/mol, machine-learned potential, ±2 kJ/mol)

C#CC1CCC(CO)C1 + F -> C#CC1CCC(F)C1 + CO: ΔH 48.3 kJ/mol
  broken: C-C in C#CC1CCC(CO)C1 349.8, F-H in F 570.3
  formed: C-F in C#CC1CCC(F)C1 470.2, C-H in CO 401.6

C#CC1CCC(OC)C1 + C -> C#CC1CCC(C)C1 + CO: ΔH -7.3 kJ/mol
  broken: C-O in C#CC1CCC(OC)C1 352.6, C-H in C 438.0
  formed: C-C in C#CC1CCC(C)C1 359.8, O-H in CO 438.1

C=CC1CCC(O)C1 + S -> OC1CCC(S)C1 + C=C: ΔH 23.3 kJ/mol
  broken: C-C in C=CC1CCC(O)C1 408.1, S-H in S 380.5
  formed: C-S in OC1CCC(S)C1 303.2, C-H in C=C 462.1

CC(=O)C1CCC(F)C1 + Cl -> CC(=O)C1CCC(Cl)C1 + F: ΔH -14.8 kJ/mol
  broken: C-F in CC(=O)C1CCC(F)C1 476.6, Cl-H in Cl 431.1
  formed: C-Cl in CC(=O)C1CCC(Cl)C1 352.2, F-H in F 570.3